## Bonds broken and formed, computed (isolated molecules, 298.15 K, bond dissociation enthalpies in kcal/mol, from a machine-learned potential, ±0.5 kcal/mol)

CCc1ccncc1C(=O)O + chlorine (ClCl) → O=C(O)c1cnccc1Cl + chloroethane (CCCl); broken C-C in CCc1ccncc1C(=O)O 102.5, Cl-Cl in chlorine (ClCl) 57.8; formed C-Cl in O=C(O)c1cnccc1Cl 92.5, C-Cl in chloroethane (CCCl) 84.7; ΔH 160.3 - 177.2 = -16.9 kcal/mol

CCc1ccncc1C(N)=O + methane (C) → CCCc1ccncc1C(N)=O + hydrogen ([H][H]); broken C-H in CCc1ccncc1C(N)=O 102.1, C-H in methane (C) 104.7; formed C-C in CCCc1ccncc1C(N)=O 90.5, H-H in hydrogen ([H][H]) 104.1; ΔH 206.8 - 194.6 = 12.2 kcal/mol

CCc1ccncc1C=O + chlorine (ClCl) → hydrogen chloride (Cl) + CC(Cl)c1ccncc1C=O; broken H-C in CCc1ccncc1C=O 87.5, Cl-Cl in chlorine (ClCl) 57.8; formed H-Cl in hydrogen chloride (Cl) 103.0, C-Cl in CC(Cl)c1ccncc1C=O 71.3; ΔH 145.3 - 174.3 = -29.0 kcal/mol

CCc1ccncc1CC + chlorine (ClCl) → chloroethane (CCCl) + CCc1ccncc1Cl; broken C-C in CCc1ccncc1CC 102.2, Cl-Cl in chlorine (ClCl) 57.8; formed C-Cl in chloroethane (CCCl) 84.7, C-Cl in CCc1ccncc1Cl 97.2; ΔH 160.0 - 181.9 = -21.9 kcal/mol

CCc1ccncc1CN + water (O) → NCO + CCc1ccncc1; broken C-C in CCc1ccncc1CN 95.5, O-H in water (O) 118.6; formed C-O in NCO 92.4, C-H in CCc1ccncc1 113.0; ΔH 214.1 - 205.4 = 8.7 kcal/mol